Isomers, computed (isolated molecules, 298.15 K):

C6H8BrNO (±0.19 kcal/mol):

{"isomer": "NC(=O)[C@H]1C[C@H]1/C=C/Br", "relative_enthalpy_kcal_per_mol": 1.3}
{"isomer": "NC(=O)[C@H]1C[C@@H]1/C=C/Br", "relative_enthalpy_kcal_per_mol": 0.2}
{"isomer": "NC(=O)[C@H]1C[C@H]1/C=C\\Br", "relative_enthalpy_kcal_per_mol": 0.1}
{"isomer": "NC(=O)[C@H]1C[C@@H]1/C=C\\Br", "relative_enthalpy_kcal_per_mol": 0.0}

C9H14OS (±0.2 kcal/mol):

{"isomer": "CS[C@H]1CCC=C[C@H]1[C@H]1CO1", "relative_enthalpy_kcal_per_mol": 0.9}
{"isomer": "CS[C@H]1CCC=C[C@H]1[C@@H]1CO1", "relative_enthalpy_kcal_per_mol": 0.6}
{"isomer": "CS[C@H]1CCC=C[C@@H]1[C@H]1CO1", "relative_enthalpy_kcal_per_mol": 0.6}
{"isomer": "CS[C@H]1CCC=C[C@@H]1[C@@H]1CO1", "relative_enthalpy_kcal_per_mol": 0.0}

C5H3F3N2O3 (±0.2 kcal/mol):

{"isomer": "N#C/C=N/OC(=O)COC(F)(F)F", "relative_enthalpy_kcal_per_mol": 0.3}
{"isomer": "N#C/C=N\\OC(=O)COC(F)(F)F", "relative_enthalpy_kcal_per_mol": 0.0}

C16H9N5OS (±0.3 kcal/mol):

{"isomer": "N#Cc1cnc(/C=N\\c2ccccc2C(=O)c2ccnnc2)s1", "relative_enthalpy_kcal_per_mol": 4.5}
{"isomer": "N#Cc1cnc(/C=N/c2ccccc2C(=O)c2ccnnc2)s1", "relative_enthalpy_kcal_per_mol": 0.0}

C14H22F4N2O2 (±0.3 kcal/mol):

{"isomer": "C=CCC(=O)N[C@H]1NCC[C@](F)(OC(F)(F)F)[C@@H]1C(C)(C)C", "relative_enthalpy_kcal_per_mol": 4.1}
{"isomer": "C=CCC(=O)N[C@H]1NCC[C@](F)(OC(F)(F)F)[C@H]1C(C)(C)C", "relative_enthalpy_kcal_per_mol": 1.6}
{"isomer": "C=CCC(=O)N[C@H]1NCC[C@@](F)(OC(F)(F)F)[C@H]1C(C)(C)C", "relative_enthalpy_kcal_per_mol": 0.0}

C7H6ClNO2 (±0.5 kcal/mol):

{"isomer": "COC(=O)c1cccc(Cl)n1", "relative_enthalpy_kcal_per_mol": 5.1}
{"isomer": "CC(=O)Oc1cccc(Cl)n1", "relative_enthalpy_kcal_per_mol": 0.0}

C12H22N6O3 (±0.3 kcal/mol):

{"isomer": "CC(C)[C@H](CCO)N(CC(=O)Nc1nnn[nH]1)[C@H]1CCO1", "relative_enthalpy_kcal_per_mol": 2.4}
{"isomer": "CC(C)[C@H](CCO)N(CC(=O)Nc1nnn[nH]1)[C@@H]1CCO1", "relative_enthalpy_kcal_per_mol": 0.0}

C14H26N2O4 (±0.3 kcal/mol):

{"isomer": "COC(=O)[C@H]1C[C@H](CCO)CN(C[C@@H]2CCNC2)[C@@H]1O", "relative_enthalpy_kcal_per_mol": 3.5}
{"isomer": "COC(=O)[C@H]1C[C@H](CCO)CN(C[C@@H]2CCNC2)[C@H]1O", "relative_enthalpy_kcal_per_mol": 2.0}
{"isomer": "COC(=O)[C@H]1C[C@@H](CCO)CN(C[C@H]2CCNC2)[C@H]1O", "relative_enthalpy_kcal_per_mol": 0.0}
{"isomer": "COC(=O)[C@H]1C[C@@H](CCO)CN(C[C@H]2CCNC2)[C@@H]1O", "relative_enthalpy_kcal_per_mol": 0.0}